# Geometry, calculated (gas phase, Å, at the energy minimum)

## O=CNC(=O)NO, C2H4N2O3

11
O=CNC(=O)NO C2H4N2O3
O -1.21 -1.45 -0.66
N 0.29 -0.65 0.87
H 1.76 -0.14 2.21
O -1.23 0.78 -2.03
H 0.19 1.37 -0.70
N -0.56 0.71 -0.82
H -1.60 -0.12 -2.11
H 0.21 -1.55 1.32
O 1.45 1.32 0.84
C -0.53 -0.51 -0.26
C 1.22 0.24 1.33

Rotational constants (GHz): 4.969, 2.111, 1.487

## Cc1ncc(S(N)(=O)=O)c(C(F)(F)F)c1COC(C)(C)C, C12H17F3N2O3S

38
Cc1ncc(S(N)(=O)=O)c(C(F)(F)F)c1COC(C)(C)C C12H17F3N2O3S
C 1.20 2.97 -2.15
H -1.13 3.56 0.34
C 0.56 2.75 -0.79
H 2.05 2.29 -2.26
H -1.43 3.34 -1.40
C -0.74 -0.59 0.12
C -0.37 -2.90 0.68
O 0.19 -3.83 3.03
H -0.42 4.67 -0.82
H 2.43 2.41 0.22
O -0.59 -5.40 1.27
C 1.09 -1.08 1.76
H -3.22 0.46 -1.04
H -1.63 -4.26 -0.39
N 1.71 -4.58 1.17
H 1.80 -5.55 0.91
H 1.12 2.88 1.31
H 2.42 -4.25 1.80
O 0.21 1.36 -0.80
C -0.69 3.63 -0.66
H 0.49 2.76 -2.94
C -1.35 -3.22 -0.25
H -0.10 1.14 1.24
S 0.18 -4.27 1.68
C -0.56 0.89 0.29
H -1.55 1.35 0.28
C -0.03 -1.55 0.84
C 1.55 3.05 0.32
H 1.87 4.09 0.27
H -3.00 -0.61 -2.42
N -1.98 -2.32 -1.00
C -1.70 -1.04 -0.81
F 1.80 -0.11 1.19
C -2.48 -0.06 -1.65
F 0.60 -0.60 2.91
H 1.55 3.99 -2.25
H -1.82 0.68 -2.09
F 1.96 -2.04 2.06

Rotational constants (GHz): 0.542, 0.184, 0.153

## CS[C@@H]1N[C@@H]1[Si](C)(C)C, C6H15NSSi

24
CS[C@@H]1N[C@@H]1[Si](C)(C)C C6H15NSSi
S 1.09 -1.53 1.28
C 0.57 1.98 0.15
H 1.60 -0.23 -1.09
H -2.26 1.50 1.80
C -2.02 1.75 -1.43
C 0.48 -1.76 -0.37
N 1.00 -0.96 -1.48
H -1.26 0.08 2.13
H -1.49 1.95 -2.36
Si -0.92 0.90 -0.19
H 0.25 2.94 0.55
H -2.73 -0.08 1.18
H 3.28 -1.89 0.33
H 0.30 -2.79 -0.64
C -1.88 0.57 1.38
H -1.12 -1.13 -1.68
H 1.13 2.18 -0.76
H 3.19 -2.29 2.06
H -2.39 2.70 -1.05
H -2.89 1.13 -1.67
C 2.68 -2.37 1.10
H 1.24 1.52 0.88
C -0.39 -0.72 -0.98
H 2.53 -3.42 0.86

Rotational constants (GHz): 1.995, 0.708, 0.654

## CS[C@@H]1N[C@H]1[Si](C)(C)C, C6H15NSSi

24
CS[C@@H]1N[C@H]1[Si](C)(C)C C6H15NSSi
C -0.17 1.70 1.47
H 1.37 2.52 -1.28
C 2.32 -0.10 1.60
H -0.63 1.04 2.20
H -3.38 -1.76 -1.94
H 2.58 2.76 -0.02
H -3.53 -3.46 -1.46
N -0.89 0.08 -1.37
H -0.92 -0.37 -2.29
H -1.60 -0.63 0.53
C 2.06 2.01 -0.61
H 1.79 -0.81 2.24
H 0.27 2.54 2.01
C -1.07 -0.96 -0.36
H -3.71 -2.19 -0.24
C -3.18 -2.48 -1.15
H 2.86 0.60 2.25
H 0.91 -1.14 -1.18
H 3.06 -0.65 1.03
C 0.29 -0.44 -0.63
S -1.41 -2.63 -0.84
H 2.80 1.50 -1.22
Si 1.14 0.81 0.48
H -0.95 2.08 0.81

Rotational constants (GHz): 2.284, 0.547, 0.530

## CC(=O)c1cncc(/N=N\c2nnno2)n1, C7H5N7O2

21
CC(=O)c1cncc(/N=N\c2nnno2)n1 C7H5N7O2
C -1.20 -0.35 1.82
N 0.43 -2.92 -1.65
C -0.59 0.74 0.98
N 2.18 0.09 -1.97
H -1.89 2.27 1.75
H 0.92 3.53 -1.01
N 0.40 0.43 0.15
O 1.56 -2.07 -1.35
N -0.37 -2.23 -2.31
H -1.13 -2.40 2.37
N 0.06 -0.94 -2.50
C 0.90 1.43 -0.56
N -0.56 3.05 0.37
H -0.93 -2.09 0.63
C 1.20 -0.93 -1.88
O -2.08 -0.07 2.61
C 0.45 2.74 -0.44
C -0.68 -1.75 1.63
C -1.08 2.05 1.07
H 0.40 -1.77 1.71
N 2.01 1.20 -1.43

Rotational constants (GHz): 0.785, 0.510, 0.347

## CC(=O)N[C@@H]1[C@@H](C)C[C@@H](O)C[C@H]1NC(=O)n1nnnc1C, C12H20N6O3

41
CC(=O)N[C@@H]1[C@@H](C)C[C@@H](O)C[C@H]1NC(=O)n1nnnc1C C12H20N6O3
C -0.42 -1.09 -1.77
N -2.80 -0.72 3.94
H 3.06 1.23 3.50
H -5.27 -0.18 0.62
N -0.83 -0.33 0.54
C 1.41 -0.07 -0.39
C 3.71 0.14 -1.39
H -4.91 1.47 1.09
C -0.09 -0.08 -0.69
H 1.96 1.22 -2.00
H 0.04 0.22 -3.40
H 2.00 1.83 0.38
H 3.99 -0.85 -1.04
O -2.78 0.51 -0.28
H -0.35 -0.68 1.36
H 2.13 -1.78 -2.47
H -0.39 0.92 -1.04
C 2.21 0.21 -1.66
H -0.15 -2.10 -1.43
O 0.11 -1.74 -4.06
C -3.99 -0.01 2.30
C 1.83 -0.77 -2.76
C 1.78 0.55 1.96
N 1.74 0.89 0.65
O 1.46 -0.57 2.34
H -0.83 -1.77 -4.23
H 4.03 0.86 -0.64
C -5.12 0.47 1.47
H 2.53 2.54 2.42
C 2.23 1.61 2.92
H -1.50 -1.08 -1.95
H 2.37 -0.53 -3.68
H -6.00 0.48 2.10
N -1.99 -0.65 2.95
H 1.68 -1.05 0.00
N -2.71 -0.20 1.89
C 0.34 -0.77 -3.04
N -4.05 -0.33 3.57
C -2.12 0.03 0.61
H 4.27 0.34 -2.31
H 1.41 1.82 3.61

Rotational constants (GHz): 0.444, 0.204, 0.150